## Computed reaction energies (gas phase, 298.15 K, ±3 kJ/mol)

reaction	type	reaction enthalpy (kJ/mol)	ΔG (kJ/mol)
C=CCC(=O)NCN(C)C + Br = CN(C)CNC(=O)CCCBr	addition of hydrogen bromide to the C=C bond	-72	-26
C=CCC(=O)NCN(C)C + BrBr = CN(C)CNC(=O)CC(Br)CBr	addition of bromine to the C=C bond	-127	-76
C=CCC(=O)NCN(C)C + ClCl = C=CCC(=O)NC(Cl)N(C)C + Cl	chlorination of a saturated carbon	-142	-139
C=CCC(=O)NCN(C)C + ClCl = C=CC(Cl)C(=O)NCN(C)C + Cl	chlorination of a saturated carbon	-121	-115
C=CCC(=O)NCN(C)C + [H][H] = CCCC(=O)NCN(C)C	hydrogenation of the C=C bond	-129	-91
C=CCC(=O)NCN(C)C + O = CN(C)CNC(=O)CCCO	addition of water to the C=C bond	-46	5
C=CCC(=O)NCN(C)C + C = C=CCC + CN(C)CNC=O	exchange of groups with methane	38	28
C=CCC(=O)NCN(C)C + O = CC(O)CC(=O)NCN(C)C	addition of water to the C=C bond	-65	-15
C=CCC(=O)NCOC + C = C=C + CCC(=O)NCOC	exchange of groups with methane	21	16
C=CCC(=O)NCOC + Cl = COCNC(=O)CCCCl	addition of hydrogen chloride to the C=C bond	-66	-20
C=CCC(=O)NCOC + ClCl = C=CCC(=O)NCOCCl + Cl	chlorination of a saturated carbon	-131	-128
C=CCC(=O)NCOC + BrBr = COCNC(=O)CC(Br)CBr	addition of bromine to the C=C bond	-123	-72
C=CCC(=O)NCOC + C=CC=C = COCNC(=O)CC1CC=CCC1	Diels-Alder reaction with 1,3-butadiene	-168	-104
C=CCC(=O)NCOC + Br = COCNC(=O)CC(C)Br	addition of hydrogen bromide to the C=C bond	-81	-35
C=CCC(=O)NCOC + [H][H] = CCCC(=O)NCOC	hydrogenation of the C=C bond	-127	-90
C=CCC(=O)NCOC + C = C=CCC + COCNC=O	exchange of groups with methane	45	34
C=CCC(=O)NCOC(C)=O + O = C=CCC(=O)O + CC(=O)OCN	hydrolysis of the C(=O)-N bond	20	11
C=CCC(=O)NCOC(C)=O + C=CC=C = CC(=O)OCNC(=O)CC1CC=CCC1	Diels-Alder reaction with 1,3-butadiene	-172	-107
C=CCC(=O)NCOC(C)=O + O = CC(=O)OCNC(=O)CC(C)O	addition of water to the C=C bond	-68	-17
C=CCC(=O)NCOC(C)=O + Cl = CC(=O)OCNC(=O)CCCCl	addition of hydrogen chloride to the C=C bond	-66	-21
C=CCC(=O)NCOC(C)=O + C = C=CCC + CC(=O)OCNC=O	exchange of groups with methane	35	26
C=CCC(=O)NCOC(C)=O + O = CC(=O)OCNC(=O)CCCO	addition of water to the C=C bond	-40	6
C=CCC(=O)NCOC(C)=O + O = C=CCC(=O)NCO + CC(=O)O	hydrolysis of the C(=O)-O bond	7	2
C=CCC(=O)NCOC(C)=O + Cl = CC(=O)OCNC(=O)CC(C)Cl	addition of hydrogen chloride to the C=C bond	-77	-30